Vibrations, calculated (gas phase, harmonic):

C[S@@](=O)\C=C/C=C/C=C/c1cccs1, C11H12OS2:

Vibrational wavenumbers, cm⁻¹: 25, 29, 39, 62, 101, 117, 180, 191, 210, 221, 255, 296, 318, 332, 357, 408, 488, 508, 520, 585, 619, 660, 683, 696, 708, 722, 732, 770, 820, 857, 873, 901, 914, 950, 953, 972, 978, 1029, 1064, 1077, 1099, 1123, 1172, 1206, 1237, 1247, 1278, 1320, 1323, 1328, 1330, 1384, 1407, 1454, 1470, 1471, 1554, 1609, 1657, 1667, 3045, 3130, 3132, 3146, 3152, 3153, 3159, 3164, 3209, 3210, 3227, 3255
Zero-point energy: 125.1 kcal/mol
Entropy at 298.15 K (vibrations below 60 cm^-1 counted as 60): 515.1 J/(mol K)
Rotational constants (GHz): 1.775, 0.148, 0.139

C[S@@](=O)\C=C/C=C\C=C/c1cccs1, C11H12OS2:

Vibrational wavenumbers, cm⁻¹: 17, 33, 39, 41, 88, 129, 138, 196, 221, 224, 241, 301, 329, 352, 417, 433, 480, 534, 549, 585, 606, 688, 706, 712, 737, 759, 766, 788, 812, 837, 861, 872, 922, 952, 967, 973, 984, 1002, 1020, 1064, 1094, 1100, 1122, 1146, 1207, 1240, 1276, 1288, 1328, 1354, 1393, 1410, 1452, 1456, 1471, 1484, 1560, 1590, 1646, 1662, 3041, 3150, 3154, 3155, 3161, 3169, 3176, 3183, 3190, 3216, 3229, 3256
Zero-point energy: 125.4 kcal/mol
Entropy at 298.15 K (vibrations below 60 cm^-1 counted as 60): 514.2 J/(mol K)
Rotational constants (GHz): 1.907, 0.148, 0.143